Distorted molecules: calculated positions (Å) and forces (eV/Å, ±0.009); atoms in the order of the SMILES, hydrogens last

# O=C(O)C(CC1CC1)C(=O)O

Energy above the relaxed shape: 0.841 eV

| atom | x (Å) | y (Å) | z (Å) | Fx (eV/Å) | Fy (eV/Å) | Fz (eV/Å) |
| --- | --- | --- | --- | --- | --- | --- |
| O1 | -0.676 | 1.850 | 2.450 | 0.946 | 1.769 | -0.506 |
| C2 | -1.122 | 0.966 | 1.771 | 1.080 | 2.002 | 0.830 |
| O3 | -1.652 | 0.015 | 2.447 | -2.958 | -5.596 | -4.198 |
| C4 | -0.973 | 1.041 | 0.249 | -0.165 | -0.292 | 0.053 |
| C5 | 0.530 | 1.007 | -0.102 | 0.036 | -0.012 | 0.047 |
| C6 | 1.181 | -0.299 | 0.261 | -0.011 | 0.005 | 0.031 |
| C7 | 2.437 | -0.712 | -0.444 | -0.005 | -0.020 | 0.022 |
| C8 | 1.152 | -1.446 | -0.714 | -0.031 | 0.003 | -0.029 |
| C9 | -1.720 | 0.003 | -0.547 | 0.174 | 0.294 | -0.151 |
| O10 | -2.266 | -0.986 | -0.110 | -0.014 | -0.048 | 0.543 |
| O11 | -1.721 | 0.291 | -1.852 | -0.053 | -0.104 | 0.108 |
| H12 | -2.020 | -0.684 | 1.580 | 1.023 | 1.997 | 3.254 |
| H13 | -1.361 | 2.016 | -0.049 | -0.019 | -0.013 | 0.057 |
| H14 | 0.997 | 1.830 | 0.440 | -0.029 | -0.008 | -0.001 |
| H15 | 0.645 | 1.196 | -1.170 | -0.014 | 0.000 | -0.009 |
| H16 | 1.119 | -0.566 | 1.309 | 0.003 | 0.011 | -0.014 |
| H17 | 3.198 | -1.215 | 0.131 | -0.002 | -0.002 | -0.003 |
| H18 | 2.807 | -0.058 | -1.219 | 0.012 | 0.019 | -0.019 |
| H19 | 1.039 | -2.444 | -0.322 | 0.008 | -0.012 | -0.001 |
| H20 | 0.679 | -1.275 | -1.671 | 0.014 | -0.004 | 0.017 |
| H21 | -2.212 | -0.416 | -2.294 | 0.002 | 0.010 | -0.028 |

# Cc1ccc(CC[C@@H](Br)C(=O)O)cc1

Energy above the relaxed shape: 10.810 eV

| atom | x (Å) | y (Å) | z (Å) | Fx (eV/Å) | Fy (eV/Å) | Fz (eV/Å) |
| --- | --- | --- | --- | --- | --- | --- |
| C1 | 4.032 | 0.900 | 0.351 | -3.943 | -28.773 | 5.214 |
| C2 | 2.611 | 0.298 | 0.137 | 0.374 | -0.376 | -3.163 |
| C3 | 2.162 | -0.897 | 0.661 | 3.010 | 1.155 | 2.721 |
| C4 | 0.929 | -1.376 | 0.234 | 1.160 | -4.381 | 5.080 |
| C5 | 0.247 | -0.844 | -0.704 | -4.540 | 4.030 | -7.552 |
| C6 | -1.175 | -1.352 | -1.238 | 7.586 | -5.258 | 12.614 |
| C7 | -2.035 | -1.045 | -0.110 | -6.522 | 4.778 | -3.570 |
| C8 | -2.290 | 0.645 | 0.210 | 0.388 | -4.959 | -5.406 |
| Br9 | -3.050 | 1.497 | -1.580 | 0.707 | -0.646 | 1.508 |
| C10 | -3.201 | 0.938 | 1.191 | -8.985 | -6.588 | 2.548 |
| O11 | -4.147 | 0.094 | 1.578 | 4.233 | 2.266 | -0.998 |
| O12 | -3.330 | 2.119 | 1.549 | -0.957 | 5.331 | 5.138 |
| C13 | 0.727 | 0.391 | -1.488 | -8.238 | -5.062 | -2.183 |
| C14 | 1.872 | 0.717 | -1.172 | 8.234 | 2.088 | 6.405 |
| H15 | 4.848 | 0.065 | -0.110 | -2.063 | 2.798 | 0.804 |
| H16 | 4.205 | 1.667 | 0.284 | 5.117 | 25.090 | -3.928 |
| H17 | 4.300 | 0.786 | 1.498 | -0.721 | -0.271 | -1.826 |
| H18 | 2.770 | -1.432 | 1.565 | -1.660 | 1.351 | -2.299 |
| H19 | 0.595 | -2.259 | 0.921 | 0.015 | 1.330 | -1.866 |
| H20 | -1.546 | -1.044 | -1.997 | -3.633 | 3.562 | -9.815 |
| H21 | -1.021 | -2.453 | -1.060 | -0.569 | 0.645 | -1.404 |
| H22 | -1.999 | -1.429 | 0.764 | 2.280 | -2.525 | 6.108 |
| H23 | -3.104 | -1.546 | -0.232 | 1.321 | 1.694 | -0.682 |
| H24 | -1.452 | 1.172 | 0.395 | 3.234 | 1.543 | -0.047 |
| H25 | -3.921 | 2.149 | 2.464 | 1.809 | -0.358 | -3.692 |
| H26 | 0.152 | 0.768 | -2.438 | 1.052 | -0.821 | 2.149 |
| H27 | 2.396 | 1.505 | -1.531 | 1.308 | 2.358 | -1.856 |